# Calculated conformers of C=CC/C=N/OC(=O)CC1CCC1 (gas phase, atoms numbered as in the SMILES, hydrogens last, ±0.1 kcal/mol)

conformer: shape | relative energy (kcal/mol)
1: C1-C2-C3-C4 115°; C2-C3-C4-N5 116°; C4-N5-O6-C7 179°; N5-O6-C7-O8 -1°; O6-C7-C9-C10 174° | 0.00
2: C1-C2-C3-C4 -116°; C2-C3-C4-N5 -115°; C4-N5-O6-C7 -174°; N5-O6-C7-O8 2°; O6-C7-C9-C10 177° | 0.03
3: C1-C2-C3-C4 116°; C2-C3-C4-N5 117°; C4-N5-O6-C7 180°; N5-O6-C7-O8 -180°; O6-C7-C9-C10 178° | 0.05
4: C1-C2-C3-C4 -14°; C2-C3-C4-N5 119°; C4-N5-O6-C7 -178°; N5-O6-C7-O8 0°; O6-C7-C9-C10 174° | 0.35
5: C1-C2-C3-C4 115°; C2-C3-C4-N5 115°; C4-N5-O6-C7 178°; N5-O6-C7-O8 0°; O6-C7-C9-C10 78° | 0.48